**Acidities, computed (isolated molecules, 298.15 K, machine-learned potential, ±0.5 kcal/mol)**

NC(=O)CCCCCF

| ion formed | atom | deprotonation enthalpy (kcal/mol) |
| --- | --- | --- |
| [NH-]C(=O)CCCCCF | N | 356.3 |
| NC(=O)[CH-]CCCCF | C | 368.3 |

NC(=O)CCCCCS

| ion formed | atom | deprotonation enthalpy (kcal/mol) |
| --- | --- | --- |
| NC(=O)CCCCC[S-] | S | 338.8 |
| [NH-]C(=O)CCCCCS | N | 351.2 |
| NC(=O)[CH-]CCCCS | C | 365.0 |

NCCCCCCBr

| ion formed | atom | deprotonation enthalpy (kcal/mol) |
| --- | --- | --- |
| [NH-]CCCCCCBr | N | 388.2 |

NCCCCCCC1CC1

| ion formed | atom | deprotonation enthalpy (kcal/mol) |
| --- | --- | --- |
| [NH-]CCCCCCC1CC1 | N | 391.1 |